Calculated conformers of CP(C)COC(=O)/C=C\N (isolated molecules, atoms numbered as in the SMILES, hydrogens last, ±0.1 kcal/mol)

conformer	shape	energy above the lowest (kcal/mol)
1	C1-P2-C4-O5 -51°; P2-C4-O5-C6 101°; C4-O5-C6-O7 2°; O5-C6-C8-C9 180°; C8-C9-N10-H21 178°; hydrogen bond N10-H···O7 1.99 Å	0.00
2	C1-P2-C4-O5 -50°; P2-C4-O5-C6 -179°; C4-O5-C6-O7 0°; O5-C6-C8-C9 180°; C8-C9-N10-H21 -179°; hydrogen bond N10-H···O7 1.99 Å	0.59
3	C1-P2-C4-O5 73°; P2-C4-O5-C6 179°; C4-O5-C6-O7 0°; O5-C6-C8-C9 -180°; C8-C9-N10-H21 179°; hydrogen bond N10-H···O7 1.99 Å	1.82
4	C1-P2-C4-O5 -178°; P2-C4-O5-C6 104°; C4-O5-C6-O7 1°; O5-C6-C8-C9 180°; C8-C9-N10-H21 179°; hydrogen bond N10-H···O7 2.00 Å	2.00
5	C1-P2-C4-O5 -50°; P2-C4-O5-C6 99°; C4-O5-C6-O7 4°; O5-C6-C8-C9 2°; C8-C9-N10-H21 -11°	3.18